Conformers, calculated (isolated molecules, atoms numbered as in the SMILES, hydrogens last, from a machine-learned potential, ±0.004 eV)

OCC[P@](CC(F)(F)F)c1ncc[nH]1:

conformer	shape	ΔE (eV)
1	H15-O1-C2-C3 -63°; O1-C2-C3-P4 78°; C2-C3-P4-C5 42°; C3-P4-C5-C6 168°; P4-C5-C6-F7 175°; hydrogen bond O1-H···N11 1.87 Å	0.000
2	H15-O1-C2-C3 49°; O1-C2-C3-P4 -95°; C2-C3-P4-C5 176°; C3-P4-C5-C6 160°; P4-C5-C6-F7 176°; hydrogen bond O1-H···N11 1.85 Å	0.035
3	H15-O1-C2-C3 -177°; O1-C2-C3-P4 61°; C2-C3-P4-C5 -90°; C3-P4-C5-C6 177°; P4-C5-C6-F7 57°	0.089
4	H15-O1-C2-C3 -56°; O1-C2-C3-P4 67°; C2-C3-P4-C5 179°; C3-P4-C5-C6 175°; P4-C5-C6-F7 176°	0.097
5	H15-O1-C2-C3 67°; O1-C2-C3-P4 180°; C2-C3-P4-C5 173°; C3-P4-C5-C6 175°; P4-C5-C6-F7 58°	0.103

OCC[P@](C/N=C\[C@H]1Cc2cnccc2[C@@H]1O)c1ccccn1:

conformer	shape	ΔE (eV)
1	H24-O1-C2-C3 22°; O1-C2-C3-P4 57°; C2-C3-P4-C5 22°; C3-P4-C5-N6 74°; P4-C5-N6-C7 99°; hydrogen bond O1-H···N23 1.92 Å	0.000
2	H24-O1-C2-C3 40°; O1-C2-C3-P4 -79°; C2-C3-P4-C5 -167°; C3-P4-C5-N6 -180°; P4-C5-N6-C7 -78°; hydrogen bond O1-H···N23 1.88 Å	0.102
3	H24-O1-C2-C3 79°; O1-C2-C3-P4 -59°; C2-C3-P4-C5 76°; C3-P4-C5-N6 -171°; P4-C5-N6-C7 -79°; hydrogen bond O1-H···N23 1.92 Å	0.166
4	H24-O1-C2-C3 28°; O1-C2-C3-P4 -80°; C2-C3-P4-C5 -170°; C3-P4-C5-N6 69°; P4-C5-N6-C7 -171°; hydrogen bond O1-H···N23 1.87 Å	0.249
5	H24-O1-C2-C3 -59°; O1-C2-C3-P4 63°; C2-C3-P4-C5 -167°; C3-P4-C5-N6 -56°; P4-C5-N6-C7 105°	0.301